Conformers (computed, isolated molecules, atoms numbered as in the SMILES, hydrogens last, from a machine-learned potential, ±0.1 kcal/mol)

c1ccc2c(c1)CCC[C@H]1CCCCS[C@@H]21

conformer: shape | energy above the lowest (kcal/mol)
1: differs in other angles | 0.00
2: differs in other angles | 0.68
3: differs in other angles | 0.80
4: differs in other angles | 1.89
5: differs in other angles | 3.98

CP(C)CC(=O)C(=O)CCCO

1: C1-P2-C4-C5 -83°; P2-C4-C5-O6 49°; C4-C5-C7-O8 -22°; C5-C7-C9-C10 -89°; C7-C9-C10-C11 57° | 0.00
2: C1-P2-C4-C5 43°; P2-C4-C5-O6 83°; C4-C5-C7-O8 -3°; C5-C7-C9-C10 179°; C7-C9-C10-C11 -74° | 1.80
3: C1-P2-C4-C5 61°; P2-C4-C5-O6 -83°; C4-C5-C7-O8 3°; C5-C7-C9-C10 174°; C7-C9-C10-C11 173° | 1.96
4: C1-P2-C4-C5 -80°; P2-C4-C5-O6 93°; C4-C5-C7-O8 -20°; C5-C7-C9-C10 177°; C7-C9-C10-C11 174° | 2.76
5: C1-P2-C4-C5 74°; P2-C4-C5-O6 -8°; C4-C5-C7-O8 -21°; C5-C7-C9-C10 -59°; C7-C9-C10-C11 -54° | 2.83

O=C(O)[C@H](O)/C=C\C(F)(F)F

1: O1-C2-O3-H12 0°; O1-C2-C4-O5 3°; C2-C4-O5-H14 -1°; C2-C4-C6-C7 -91°; C6-C7-C8-F9 -9°; hydrogen bond O5-H···O1 2.04 Å | 0.00
2: O1-C2-O3-H12 -179°; O1-C2-C4-O5 4°; C2-C4-O5-H14 -2°; C2-C4-C6-C7 -106°; C6-C7-C8-F9 56°; hydrogen bond O5-H···O1 2.00 Å | 1.41
3: O1-C2-O3-H12 -177°; O1-C2-C4-O5 168°; C2-C4-O5-H14 154°; C2-C4-C6-C7 172°; C6-C7-C8-F9 25°; hydrogen bond O3-H···O5 1.90 Å | 2.23
4: O1-C2-O3-H12 0°; O1-C2-C4-O5 4°; C2-C4-O5-H14 -6°; C2-C4-C6-C7 -179°; C6-C7-C8-F9 23°; hydrogen bond O5-H···O1 2.07 Å | 2.46
5: O1-C2-O3-H12 -1°; O1-C2-C4-O5 135°; C2-C4-O5-H14 53°; C2-C4-C6-C7 -75°; C6-C7-C8-F9 118° | 2.66